# Conformers, calculated (gas phase, atoms numbered as in the SMILES, hydrogens last, machine-learned potential, ±0.4 kJ/mol)

## CCC[C@H](C(C)=O)C(=O)O

conformer,shape,ΔE (kJ/mol)
1,C1-C2-C3-C4 179°; C2-C3-C4-C5 -177°; C3-C4-C5-C6 -172°; C3-C4-C8-O9 -125°; C4-C8-O10-H22 180°,0.00
2,C1-C2-C3-C4 -177°; C2-C3-C4-C5 73°; C3-C4-C5-C6 -176°; C3-C4-C8-O9 107°; C4-C8-O10-H22 177°,0.33
3,C1-C2-C3-C4 60°; C2-C3-C4-C5 179°; C3-C4-C5-C6 -173°; C3-C4-C8-O9 -119°; C4-C8-O10-H22 -179°,1.03
4,C1-C2-C3-C4 -180°; C2-C3-C4-C5 -60°; C3-C4-C5-C6 -51°; C3-C4-C8-O9 102°; C4-C8-O10-H22 179°,1.61
5,C1-C2-C3-C4 -64°; C2-C3-C4-C5 -63°; C3-C4-C5-C6 135°; C3-C4-C8-O9 -2°; C4-C8-O10-H22 -179°,1.73

## CCC[C@H](C)C(=O)O

conformer,shape,ΔE (kJ/mol)
1,C1-C2-C3-C4 180°; C2-C3-C4-C5 -174°; C3-C4-C6-O7 34°; C4-C6-O8-H20 -177°,0.00
2,C1-C2-C3-C4 180°; C2-C3-C4-C5 -178°; C3-C4-C6-O7 -121°; C4-C6-O8-H20 180°,2.00
3,C1-C2-C3-C4 61°; C2-C3-C4-C5 177°; C3-C4-C6-O7 -116°; C4-C6-O8-H20 -180°,2.97
4,C1-C2-C3-C4 -60°; C2-C3-C4-C5 -59°; C3-C4-C6-O7 100°; C4-C6-O8-H20 177°,3.67
5,C1-C2-C3-C4 -176°; C2-C3-C4-C5 -65°; C3-C4-C6-O7 23°; C4-C6-O8-H20 -178°,3.87

## CCC[C@H](CCl)C(=O)O

conformer,shape,ΔE (kJ/mol)
1,C1-C2-C3-C4 61°; C2-C3-C4-C5 179°; C3-C4-C5-Cl6 175°; C3-C4-C7-O8 70°; C4-C7-O9-H20 179°,0.00
2,C1-C2-C3-C4 178°; C2-C3-C4-C5 -179°; C3-C4-C5-Cl6 66°; C3-C4-C7-O8 68°; C4-C7-O9-H20 179°,1.31
3,C1-C2-C3-C4 -173°; C2-C3-C4-C5 -57°; C3-C4-C5-Cl6 -61°; C3-C4-C7-O8 -3°; C4-C7-O9-H20 180°,1.72
4,C1-C2-C3-C4 -57°; C2-C3-C4-C5 -62°; C3-C4-C5-Cl6 176°; C3-C4-C7-O8 81°; C4-C7-O9-H20 177°,3.26
5,C1-C2-C3-C4 61°; C2-C3-C4-C5 177°; C3-C4-C5-Cl6 67°; C3-C4-C7-O8 -110°; C4-C7-O9-H20 -179°,3.83

## CCC[C@H](CO)C(=O)O

conformer,shape,ΔE (kJ/mol)
1,C1-C2-C3-C4 -175°; C2-C3-C4-C5 -61°; C3-C4-C5-O6 -54°; C4-C5-O6-H20 -63°; C3-C4-C7-O8 103°; hydrogen bond O6-H···O8 2.14 Å,0.00
2,C1-C2-C3-C4 61°; C2-C3-C4-C5 -179°; C3-C4-C5-O6 -56°; C4-C5-O6-H20 -55°; C3-C4-C7-O8 82°; hydrogen bond O6-H···O8 2.07 Å,2.95
3,C1-C2-C3-C4 179°; C2-C3-C4-C5 -169°; C3-C4-C5-O6 165°; C4-C5-O6-H20 50°; C3-C4-C7-O8 13°,7.47
4,C1-C2-C3-C4 -176°; C2-C3-C4-C5 -60°; C3-C4-C5-O6 -47°; C4-C5-O6-H20 -61°; C3-C4-C7-O8 -96°,8.33
5,C1-C2-C3-C4 66°; C2-C3-C4-C5 57°; C3-C4-C5-O6 -73°; C4-C5-O6-H20 -66°; C3-C4-C7-O8 130°; hydrogen bond O6-H···O8 2.10 Å,8.67